Reaction energies, calculated (isolated molecules, 298.15 K, from a machine-learned potential, ±0.6 kcal/mol)

| reaction | type | heat of reaction (kcal/mol) |
| --- | --- | --- |
| CC(=O)OCC(Cl)CC(C)(C)C + Cl -> CC(=O)OCCCC(C)(C)C + ClCl | reverse of the chlorination of a saturated carbon | 29.9 |
| CCC(N)=O + CCOC(C)=O -> CC(=O)OCCCC(N)=O + C | reverse of the exchange of groups with methane | -4.9 |
| CC(=O)OCCCC(O)C#N -> CC(=O)OCCCC=O + C#N | reverse of the addition of hydrogen cyanide to the carbonyl group | 13.6 |
| CCCCC(=O)O + COC(C)=O -> CC(=O)OCCCCC(=O)O + C | reverse of the exchange of groups with methane | -5.4 |
| O=C(CCl)OCCCCCO + Cl -> CC(=O)OCCCCCO + ClCl | reverse of the chlorination of a saturated carbon | 21.2 |
| CC(=O)OCCC(Cl)CF + Cl -> CC(=O)OCCCCF + ClCl | reverse of the chlorination of a saturated carbon | 29.3 |
| CC(=O)O + NCCCCO -> CC(=O)OCCCCN + O | reverse of the hydrolysis of the C(=O)-O bond | -1.6 |
| CC(=O)O + OCCCCc1ccccc1 -> CC(=O)OCCCCc1ccccc1 + O | reverse of the hydrolysis of the C(=O)-O bond | -4.6 |
| CCCOC(C)=O + CN(C)C -> CC(=O)OCCCN(C)C + C | reverse of the exchange of groups with methane | -4.1 |
| CC + [N-]=[N+]=NCCCOC=O -> CC(=O)OCCCN=[N+]=[N-] + C | reverse of the exchange of groups with methane | -10.0 |
| CCCP(C)(C)=O + COC(C)=O -> CC(=O)OCCCP(C)(C)=O + C | reverse of the exchange of groups with methane | -5.8 |